Computed conformers (isolated molecules, atoms numbered as in the SMILES, hydrogens last, ±0.1 kcal/mol)

**C[C@H]1C[C@](CN)(B(O)O)NC[C@]1(/C=N/[C@@H]1CCNCO1)B(O)O**

conformer	shape	ΔE (kcal/mol)
1	C3-C4-C5-N6 58°; C4-C5-N6-H32 58°; C3-C4-B7-O8 31°; C4-B7-O8-H34 -5°; C4-B7-O9-H35 -177°; C1 on C2 equatorial; C5 on C4 equatorial; B7 on C4 axial; C13 on C12 axial; B21 on C12 equatorial; N14 on C15 equatorial; hydrogen bond O23-H···N14 1.83 Å	0.00
2	C3-C4-C5-N6 -66°; C4-C5-N6-H32 -171°; C3-C4-B7-O8 -174°; C4-B7-O8-H34 180°; C4-B7-O9-H35 179°; hydrogen bond O23-H···N14 1.84 Å	7.83
3	C3-C4-C5-N6 -58°; C4-C5-N6-H32 -179°; C3-C4-B7-O8 -153°; C4-B7-O8-H34 -177°; C4-B7-O9-H35 179°; hydrogen bond O23-H···N18 1.92 Å	8.48
4	C3-C4-C5-N6 57°; C4-C5-N6-H32 55°; C3-C4-B7-O8 -155°; C4-B7-O8-H34 -177°; C4-B7-O9-H35 -6°; C1 on C2 equatorial; C5 on C4 equatorial; B7 on C4 axial; C13 on C12 axial; B21 on C12 equatorial; N14 on C15 equatorial	9.98
5	C3-C4-C5-N6 -173°; C4-C5-N6-H32 -59°; C3-C4-B7-O8 59°; C4-B7-O8-H34 177°; C4-B7-O9-H35 -179°	11.65

**CC(C)(C)CC(C)(C)[C@H]1CCCSC1**

conformer	shape	ΔE (kcal/mol)
1	C1-C2-C5-C6 74°; C2-C5-C6-C7 -46°; C5-C6-C9-C10 -57°; C6 on C9 equatorial	0.00
2	C1-C2-C5-C6 48°; C2-C5-C6-C7 54°; C5-C6-C9-C10 -178°; C6 on C9 equatorial	0.16
3	C1-C2-C5-C6 -53°; C2-C5-C6-C7 -40°; C5-C6-C9-C10 75°; C6 on C9 equatorial	0.43
4	C1-C2-C5-C6 76°; C2-C5-C6-C7 -42°; C5-C6-C9-C10 176°; C6 on C9 equatorial	0.72
5	C1-C2-C5-C6 -76°; C2-C5-C6-C7 -80°; C5-C6-C9-C10 58°; C6 on C9 equatorial	0.74

**COC(=O)c1ccc(NN)c2cccnc12**

conformer	shape	ΔE (kcal/mol)
1	C1-O2-C3-O4 4°; O2-C3-C5-C6 -134°; C7-C8-N9-N10 16°; C8-N9-N10-H23 -81°	0.00
2	C1-O2-C3-O4 5°; O2-C3-C5-C6 -133°; C7-C8-N9-N10 -15°; C8-N9-N10-H23 -38°	0.09
3	C1-O2-C3-O4 -5°; O2-C3-C5-C6 134°; C7-C8-N9-N10 -12°; C8-N9-N10-H23 -91°	1.20
4	C1-O2-C3-O4 5°; O2-C3-C5-C6 -128°; C7-C8-N9-N10 123°; C8-N9-N10-H23 160°	2.63
5	C1-O2-C3-O4 5°; O2-C3-C5-C6 -125°; C7-C8-N9-N10 -120°; C8-N9-N10-H23 -161°	2.80

**CC(C)N1CC[C@H](CCCC2CC2)[C@H]2C[C@H]21**

conformer	shape	ΔE (kcal/mol)
1	C1-C2-N4-C5 55°; C6-C7-C8-C9 175°; C7-C8-C9-C10 -60°; C8-C9-C10-C11 -172°; C9-C10-C11-C12 84°	0.00
2	C1-C2-N4-C5 -55°; C6-C7-C8-C9 -179°; C7-C8-C9-C10 -58°; C8-C9-C10-C11 -57°; C9-C10-C11-C12 -148°	0.15
3	C1-C2-N4-C5 -70°; C6-C7-C8-C9 169°; C7-C8-C9-C10 -178°; C8-C9-C10-C11 -66°; C9-C10-C11-C12 -81°	0.19
4	C1-C2-N4-C5 -70°; C6-C7-C8-C9 172°; C7-C8-C9-C10 -64°; C8-C9-C10-C11 -60°; C9-C10-C11-C12 164°	0.34
5	C1-C2-N4-C5 66°; C6-C7-C8-C9 176°; C7-C8-C9-C10 -58°; C8-C9-C10-C11 -176°; C9-C10-C11-C12 -83°	0.48

**CC(C)N1CC[C@H](CCCC2CC2)[C@H]2C[C@@H]21**

conformer	shape	ΔE (kcal/mol)
1	C1-C2-N4-C5 68°; C6-C7-C8-C9 -179°; C7-C8-C9-C10 177°; C8-C9-C10-C11 180°; C9-C10-C11-C12 82°	0.00
2	C1-C2-N4-C5 -171°; C6-C7-C8-C9 -179°; C7-C8-C9-C10 180°; C8-C9-C10-C11 -64°; C9-C10-C11-C12 -78°	0.31
3	C1-C2-N4-C5 -171°; C6-C7-C8-C9 -178°; C7-C8-C9-C10 175°; C8-C9-C10-C11 64°; C9-C10-C11-C12 -91°	0.44
4	C1-C2-N4-C5 171°; C6-C7-C8-C9 -179°; C7-C8-C9-C10 178°; C8-C9-C10-C11 179°; C9-C10-C11-C12 -154°	0.44
5	C1-C2-N4-C5 -63°; C6-C7-C8-C9 -174°; C7-C8-C9-C10 -63°; C8-C9-C10-C11 -64°; C9-C10-C11-C12 162°	0.95

**CC(C)N1CC[C@H](CCCC2CC2)[C@@H]2C[C@H]21**

conformer	shape	ΔE (kcal/mol)
1	C1-C2-N4-C5 170°; C6-C7-C8-C9 175°; C7-C8-C9-C10 -179°; C8-C9-C10-C11 -179°; C9-C10-C11-C12 85°	0.00
2	C1-C2-N4-C5 170°; C6-C7-C8-C9 175°; C7-C8-C9-C10 -178°; C8-C9-C10-C11 -64°; C9-C10-C11-C12 91°	0.25
3	C1-C2-N4-C5 171°; C6-C7-C8-C9 63°; C7-C8-C9-C10 178°; C8-C9-C10-C11 -179°; C9-C10-C11-C12 83°	0.46
4	C1-C2-N4-C5 63°; C6-C7-C8-C9 174°; C7-C8-C9-C10 179°; C8-C9-C10-C11 64°; C9-C10-C11-C12 -162°	0.87
5	C1-C2-N4-C5 63°; C6-C7-C8-C9 179°; C7-C8-C9-C10 -61°; C8-C9-C10-C11 -176°; C9-C10-C11-C12 -82°	0.89